Geometry (calculated, gas phase, Å, at the energy minimum):

C#Cc1cccc(/C=C\C=O)c1, C11H8O:

Rotational constants (GHz): 2.402, 0.453, 0.406

20
C11H8O
C -2.7270 -0.5527 -3.4984
C -2.0813 -0.1904 -2.5453
C -1.3167 0.2385 -1.4145
C -1.7635 1.2990 -0.6189
C -1.0059 1.7160 0.4660
C 0.1877 1.0759 0.7787
C 0.6358 -0.0018 0.0091
C 1.8922 -0.7083 0.3000
C 2.3722 -1.0482 1.5091
C 1.6498 -0.8951 2.7795
O 2.1699 -1.1042 3.8559
C -0.1144 -0.3958 -1.1003
H -3.2954 -0.8724 -4.3360
H -2.6907 1.7937 -0.8679
H -1.3398 2.5505 1.0653
H 0.7904 1.4330 1.6018
H 2.4809 -0.9817 -0.5687
H 3.3392 -1.5273 1.5894
H 0.5868 -0.6167 2.7161
H 0.2298 -1.2122 -1.7208

C#Cc1cccc(/C=C\CC(=O)O)c1, C12H10O2:

Rotational constants (GHz): 1.023, 0.459, 0.326

24
C12H10O2
C -1.2226 -3.4454 1.9361
C -0.4570 -2.8007 1.2615
C 0.4538 -2.0364 0.4647
C 1.7372 -2.5239 0.2043
C 2.6067 -1.7866 -0.5881
C 2.2074 -0.5651 -1.1123
C 0.9353 -0.0486 -0.8407
C 0.5720 1.2564 -1.4175
C -0.1358 2.2413 -0.8502
C -0.7055 2.2419 0.5409
C -2.1977 2.0366 0.4967
O -2.7725 1.0094 0.7434
O -2.8420 3.1553 0.1058
C 0.0556 -0.8033 -0.0622
H -1.9011 -4.0060 2.5292
H 2.0360 -3.4782 0.6132
H 3.5958 -2.1670 -0.7994
H 2.8870 0.0040 -1.7331
H 0.9696 1.4466 -2.4082
H -0.3068 3.1408 -1.4275
H -0.2748 1.4521 1.1485
H -0.5090 3.2079 1.0058
H -3.7795 2.9276 0.0636
H -0.9522 -0.4587 0.1257

C#Cc1cccc(/C=C/CF)c1, C11H9F:

Rotational constants (GHz): 2.369, 0.373, 0.329

21
C11H9F
C -4.6288 -0.8768 0.4985
C -3.5337 -0.6037 0.0706
C -2.2376 -0.2785 -0.4411
C -2.0796 0.1004 -1.7756
C -0.8134 0.4102 -2.2586
C 0.2937 0.3497 -1.4255
C 0.1537 -0.0195 -0.0828
C 1.2871 -0.0835 0.8470
C 2.5310 0.3486 0.6166
C 3.6228 0.2029 1.6147
F 4.1611 1.4510 1.9176
C -1.1176 -0.3372 0.3928
H -5.5922 -1.1157 0.8745
H -2.9437 0.1440 -2.4221
H -0.6910 0.6960 -3.2935
H 1.2711 0.5816 -1.8237
H 1.0686 -0.5214 1.8160
H 2.7989 0.8233 -0.3194
H 3.2546 -0.2368 2.5407
H 4.4413 -0.4044 1.2270
H -1.2464 -0.6303 1.4262

C#Cc1cccc(/C=C\CF)c1, C11H9F:

Rotational constants (GHz): 2.427, 0.464, 0.404

21
C11H9F
C 2.8855 -0.4350 -3.6118
C 1.9882 -0.2303 -2.8309
C 0.9250 0.0104 -1.9038
C -0.0569 0.9660 -2.1850
C -1.0905 1.1780 -1.2842
C -1.1524 0.4592 -0.0957
C -0.1663 -0.4847 0.2100
C -0.1860 -1.2730 1.4519
C -0.5534 -0.8529 2.6704
C -0.9593 0.5417 3.0087
F -2.3506 0.6791 2.9475
C 0.8562 -0.7133 -0.7127
H 3.6745 -0.6142 -4.2990
H -0.0070 1.5210 -3.1104
H -1.8611 1.9002 -1.5127
H -1.9815 0.6071 0.5815
H 0.1547 -2.2979 1.3553
H -0.5349 -1.5658 3.4841
H -0.6662 0.7970 4.0249
H -0.5327 1.2629 2.3148
H 1.6146 -1.4556 -0.5028

C#Cc1cccc(/C=C/OC)c1, C11H10O:

Rotational constants (GHz): 2.156, 0.428, 0.360

22
C11H10O
C 1.6655 -3.2973 3.0251
C 1.5524 -2.5854 2.0567
C 1.4167 -1.7438 0.9069
C 2.3520 -1.8066 -0.1285
C 2.1938 -0.9898 -1.2409
C 1.1215 -0.1133 -1.3299
C 0.1851 -0.0200 -0.2927
C -0.9531 0.9051 -0.3238
C -0.9956 1.9971 -1.0996
O -1.9962 2.8977 -1.1934
C -3.1349 2.6483 -0.3903
C 0.3437 -0.8538 0.8149
H 1.7665 -3.9234 3.8761
H 3.1814 -2.4946 -0.0582
H 2.9059 -1.0473 -2.0521
H 1.0023 0.4869 -2.2211
H -1.7674 0.6830 0.3516
H -0.1786 2.2747 -1.7500
H -3.8367 3.4468 -0.6038
H -3.5814 1.6848 -0.6413
H -2.8721 2.6607 0.6687
H -0.3711 -0.8099 1.6258

C#Cc1cccc(/C=C/P(C)C)c1, C12H13P:

Rotational constants (GHz): 1.315, 0.294, 0.256

26
C12H13P
C 1.1918 -1.7770 4.4761
C 1.1606 -1.9124 3.2771
C 1.1229 -2.0756 1.8555
C 1.6568 -3.2277 1.2650
C 1.6085 -3.3789 -0.1119
C 1.0327 -2.3922 -0.9039
C 0.4999 -1.2333 -0.3337
C -0.0912 -0.2192 -1.2159
C -0.5359 0.9953 -0.8632
P -1.2431 2.1342 -2.0827
C -0.2896 3.6466 -1.6501
C -2.8093 2.5528 -1.2129
C 0.5494 -1.0892 1.0548
H 1.2208 -1.6577 5.5303
H 2.0971 -3.9898 1.8911
H 2.0180 -4.2676 -0.5702
H 0.9965 -2.5150 -1.9783
H -0.1588 -0.5011 -2.2623
H -0.4735 1.3234 0.1726
H -0.3047 3.8436 -0.5770
H 0.7430 3.5325 -1.9756
H -0.7187 4.5017 -2.1719
H -3.2832 3.3939 -1.7187
H -3.4891 1.7037 -1.2555
H -2.6373 2.8202 -0.1691
H 0.1363 -0.2115 1.5303